Bond lengths and angles (calculated, isolated molecules, atoms numbered as in the SMILES, hydrogens last):

C#CC/C=C/C(=O)CN(C)C

{"bond": "C1#C2", "length_angstrom": 1.205}
{"bond": "C2-C3", "length_angstrom": 1.460}
{"bond": "C3-C4", "length_angstrom": 1.500}
{"bond": "C4=C5", "length_angstrom": 1.334}
{"bond": "C5-C6", "length_angstrom": 1.485}
{"bond": "C6=O7", "length_angstrom": 1.215}
{"bond": "C6-C8", "length_angstrom": 1.518}
{"bond": "C8-N9", "length_angstrom": 1.450}
{"bond": "N9-C10", "length_angstrom": 1.451}
{"bond": "N9-C11", "length_angstrom": 1.454}
{"bond": "C1-H12", "length_angstrom": 1.061}
{"bond": "C3-H13", "length_angstrom": 1.093}
{"bond": "C3-H14", "length_angstrom": 1.093}
{"bond": "C4-H15", "length_angstrom": 1.084}
{"bond": "C5-H16", "length_angstrom": 1.081}
{"bond": "C8-H17", "length_angstrom": 1.099}
{"bond": "C8-H18", "length_angstrom": 1.094}
{"bond": "C10-H19", "length_angstrom": 1.089}
{"bond": "C10-H20", "length_angstrom": 1.089}
{"bond": "C10-H21", "length_angstrom": 1.101}
{"bond": "C11-H22", "length_angstrom": 1.089}
{"bond": "C11-H23", "length_angstrom": 1.088}
{"bond": "C11-H24", "length_angstrom": 1.100}

{"angle": "C1-C2-C3", "value_degrees": 179.4}
{"angle": "C2-C3-C4", "value_degrees": 114.7}
{"angle": "C3-C4-C5", "value_degrees": 125.7}
{"angle": "C4-C5-C6", "value_degrees": 120.1}
{"angle": "C5-C6-O7", "value_degrees": 122.8}
{"angle": "C5-C6-C8", "value_degrees": 116.7}
{"angle": "O7-C6-C8", "value_degrees": 120.5}
{"angle": "C6-C8-N9", "value_degrees": 112.6}
{"angle": "C8-N9-C10", "value_degrees": 110.5}
{"angle": "C8-N9-C11", "value_degrees": 110.4}
{"angle": "C10-N9-C11", "value_degrees": 110.4}

C#CC/C=C\C(=O)CN(C)C

{"bond": "C1#C2", "length_angstrom": 1.205}
{"bond": "C2-C3", "length_angstrom": 1.462}
{"bond": "C3-C4", "length_angstrom": 1.506}
{"bond": "C4=C5", "length_angstrom": 1.341}
{"bond": "C5-C6", "length_angstrom": 1.476}
{"bond": "C6=O7", "length_angstrom": 1.218}
{"bond": "C6-C8", "length_angstrom": 1.520}
{"bond": "C8-N9", "length_angstrom": 1.449}
{"bond": "N9-C10", "length_angstrom": 1.454}
{"bond": "N9-C11", "length_angstrom": 1.452}
{"bond": "C1-H12", "length_angstrom": 1.061}
{"bond": "C3-H13", "length_angstrom": 1.090}
{"bond": "C3-H14", "length_angstrom": 1.091}
{"bond": "C4-H15", "length_angstrom": 1.083}
{"bond": "C5-H16", "length_angstrom": 1.081}
{"bond": "C8-H17", "length_angstrom": 1.099}
{"bond": "C8-H18", "length_angstrom": 1.094}
{"bond": "C10-H19", "length_angstrom": 1.100}
{"bond": "C10-H20", "length_angstrom": 1.089}
{"bond": "C10-H21", "length_angstrom": 1.088}
{"bond": "C11-H22", "length_angstrom": 1.089}
{"bond": "C11-H23", "length_angstrom": 1.089}
{"bond": "C11-H24", "length_angstrom": 1.101}

{"angle": "C1-C2-C3", "value_degrees": 179.2}
{"angle": "C2-C3-C4", "value_degrees": 112.3}
{"angle": "C3-C4-C5", "value_degrees": 126.1}
{"angle": "C4-C5-C6", "value_degrees": 123.9}
{"angle": "C5-C6-O7", "value_degrees": 122.9}
{"angle": "C5-C6-C8", "value_degrees": 117.0}
{"angle": "O7-C6-C8", "value_degrees": 120.0}
{"angle": "C6-C8-N9", "value_degrees": 113.3}
{"angle": "C8-N9-C10", "value_degrees": 110.3}
{"angle": "C8-N9-C11", "value_degrees": 110.4}
{"angle": "C10-N9-C11", "value_degrees": 110.3}

C#CC/C=C/C(=O)COC(C)=O

{"bond": "C1#C2", "length_angstrom": 1.204}
{"bond": "C2-C3", "length_angstrom": 1.459}
{"bond": "C3-C4", "length_angstrom": 1.503}
{"bond": "C4=C5", "length_angstrom": 1.336}
{"bond": "C5-C6", "length_angstrom": 1.476}
{"bond": "C6=O7", "length_angstrom": 1.211}
{"bond": "C6-C8", "length_angstrom": 1.525}
{"bond": "C8-O9", "length_angstrom": 1.414}
{"bond": "O9-C10", "length_angstrom": 1.354}
{"bond": "C10-C11", "length_angstrom": 1.496}
{"bond": "C10=O12", "length_angstrom": 1.202}
{"bond": "C1-H13", "length_angstrom": 1.062}
{"bond": "C3-H14", "length_angstrom": 1.093}
{"bond": "C3-H15", "length_angstrom": 1.093}
{"bond": "C4-H16", "length_angstrom": 1.084}
{"bond": "C5-H17", "length_angstrom": 1.082}
{"bond": "C8-H18", "length_angstrom": 1.088}
{"bond": "C8-H19", "length_angstrom": 1.090}
{"bond": "C11-H20", "length_angstrom": 1.087}
{"bond": "C11-H21", "length_angstrom": 1.084}
{"bond": "C11-H22", "length_angstrom": 1.088}

{"angle": "C1-C2-C3", "value_degrees": 179.3}
{"angle": "C2-C3-C4", "value_degrees": 114.5}
{"angle": "C3-C4-C5", "value_degrees": 125.2}
{"angle": "C4-C5-C6", "value_degrees": 124.0}
{"angle": "C5-C6-O7", "value_degrees": 121.1}
{"angle": "C5-C6-C8", "value_degrees": 118.3}
{"angle": "O7-C6-C8", "value_degrees": 120.6}
{"angle": "C6-C8-O9", "value_degrees": 110.6}
{"angle": "C8-O9-C10", "value_degrees": 114.3}
{"angle": "O9-C10-C11", "value_degrees": 110.7}
{"angle": "O9-C10-O12", "value_degrees": 123.0}
{"angle": "C11-C10-O12", "value_degrees": 126.2}

C#CC/C=C/C(=O)CS

{"bond": "C1#C2", "length_angstrom": 1.205}
{"bond": "C2-C3", "length_angstrom": 1.460}
{"bond": "C3-C4", "length_angstrom": 1.499}
{"bond": "C4=C5", "length_angstrom": 1.334}
{"bond": "C5-C6", "length_angstrom": 1.483}
{"bond": "C6=O7", "length_angstrom": 1.212}
{"bond": "C6-C8", "length_angstrom": 1.517}
{"bond": "C8-S9", "length_angstrom": 1.802}
{"bond": "C1-H10", "length_angstrom": 1.062}
{"bond": "C3-H11", "length_angstrom": 1.093}
{"bond": "C3-H12", "length_angstrom": 1.093}
{"bond": "C4-H13", "length_angstrom": 1.084}
{"bond": "C5-H14", "length_angstrom": 1.083}
{"bond": "C8-H15", "length_angstrom": 1.091}
{"bond": "C8-H16", "length_angstrom": 1.091}
{"bond": "S9-H17", "length_angstrom": 1.341}

{"angle": "C1-C2-C3", "value_degrees": 179.4}
{"angle": "C2-C3-C4", "value_degrees": 114.6}
{"angle": "C3-C4-C5", "value_degrees": 125.5}
{"angle": "C4-C5-C6", "value_degrees": 120.7}
{"angle": "C5-C6-O7", "value_degrees": 122.8}
{"angle": "C5-C6-C8", "value_degrees": 114.2}
{"angle": "O7-C6-C8", "value_degrees": 123.0}
{"angle": "C6-C8-S9", "value_degrees": 114.4}

C#CC/C=C/C(=O)Cc1ccccc1

{"bond": "C1#C2", "length_angstrom": 1.205}
{"bond": "C2-C3", "length_angstrom": 1.460}
{"bond": "C3-C4", "length_angstrom": 1.500}
{"bond": "C4=C5", "length_angstrom": 1.333}
{"bond": "C5-C6", "length_angstrom": 1.486}
{"bond": "C6=O7", "length_angstrom": 1.215}
{"bond": "C6-C8", "length_angstrom": 1.516}
{"bond": "C8-C9", "length_angstrom": 1.509}
{"bond": "C9:C10", "length_angstrom": 1.393}
{"bond": "C10:C11", "length_angstrom": 1.392}
{"bond": "C11:C12", "length_angstrom": 1.389}
{"bond": "C12:C13", "length_angstrom": 1.392}
{"bond": "C13:C14", "length_angstrom": 1.389}
{"bond": "C14:C9", "length_angstrom": 1.396}
{"bond": "C1-H15", "length_angstrom": 1.062}
{"bond": "C3-H16", "length_angstrom": 1.093}
{"bond": "C3-H17", "length_angstrom": 1.093}
{"bond": "C4-H18", "length_angstrom": 1.084}
{"bond": "C5-H19", "length_angstrom": 1.083}
{"bond": "C8-H20", "length_angstrom": 1.088}
{"bond": "C8-H21", "length_angstrom": 1.091}
{"bond": "C10-H22", "length_angstrom": 1.083}
{"bond": "C11-H23", "length_angstrom": 1.081}
{"bond": "C12-H24", "length_angstrom": 1.081}
{"bond": "C13-H25", "length_angstrom": 1.081}
{"bond": "C14-H26", "length_angstrom": 1.083}

{"angle": "C1-C2-C3", "value_degrees": 179.5}
{"angle": "C2-C3-C4", "value_degrees": 114.7}
{"angle": "C3-C4-C5", "value_degrees": 125.6}
{"angle": "C4-C5-C6", "value_degrees": 120.6}
{"angle": "C5-C6-O7", "value_degrees": 122.6}
{"angle": "C5-C6-C8", "value_degrees": 115.9}
{"angle": "O7-C6-C8", "value_degrees": 121.5}
{"angle": "C6-C8-C9", "value_degrees": 110.2}
{"angle": "C8-C9-C10", "value_degrees": 121.5}
{"angle": "C8-C9-C14", "value_degrees": 119.6}
{"angle": "C10-C9-C14", "value_degrees": 118.9}
{"angle": "C9-C10-C11", "value_degrees": 120.6}
{"angle": "C10-C11-C12", "value_degrees": 120.1}
{"angle": "C11-C12-C13", "value_degrees": 119.7}

C=CCC(=O)/C=C\CBr

{"bond": "C1=C2", "length_angstrom": 1.332}
{"bond": "C2-C3", "length_angstrom": 1.501}
{"bond": "C3-C4", "length_angstrom": 1.519}
{"bond": "C4=O5", "length_angstrom": 1.216}
{"bond": "C4-C6", "length_angstrom": 1.484}
{"bond": "C6=C7", "length_angstrom": 1.340}
{"bond": "C7-C8", "length_angstrom": 1.485}
{"bond": "C8-Br9", "length_angstrom": 1.956}
{"bond": "C1-H10", "length_angstrom": 1.082}
{"bond": "C1-H11", "length_angstrom": 1.080}
{"bond": "C2-H12", "length_angstrom": 1.084}
{"bond": "C3-H13", "length_angstrom": 1.091}
{"bond": "C3-H14", "length_angstrom": 1.089}
{"bond": "C6-H15", "length_angstrom": 1.083}
{"bond": "C7-H16", "length_angstrom": 1.084}
{"bond": "C8-H17", "length_angstrom": 1.080}
{"bond": "C8-H18", "length_angstrom": 1.086}

{"angle": "C1-C2-C3", "value_degrees": 124.2}
{"angle": "C2-C3-C4", "value_degrees": 109.7}
{"angle": "C3-C4-O5", "value_degrees": 121.1}
{"angle": "C3-C4-C6", "value_degrees": 115.3}
{"angle": "O5-C4-C6", "value_degrees": 123.6}
{"angle": "C4-C6-C7", "value_degrees": 125.7}
{"angle": "C6-C7-C8", "value_degrees": 126.5}
{"angle": "C7-C8-Br9", "value_degrees": 108.7}